# Computed reaction enthalpies from bond strengths (isolated molecules, 298.15 K, bond dissociation enthalpies in kJ/mol, ±2 kJ/mol)

CC(=O)NCC(=O)F + O -> CC(=O)NO + CC(=O)F: ΔH 168.3 kJ/mol
  broken: N-C in CC(=O)NCC(=O)F 378.9, O-H in O 496.4
  formed: N-O in CC(=O)NO 294.1, C-H in CC(=O)F 412.9